## Computed geometry (gas phase, Å, at the energy minimum)

### C#CCOC(=O)[C@@H](N)C(N)=O, C6H8N2O3

Rotational constants (GHz): 2.586, 0.607, 0.535

19
C6H8N2O3
H -2.179 0.511 1.597
O -0.585 -0.684 1.037
C -0.311 0.119 0.005
C -3.695 -1.952 0.197
C -2.886 -1.309 0.815
H 1.010 -0.703 -2.380
H 1.491 -1.015 -0.174
N 1.274 0.145 -1.898
O -1.096 0.872 -0.508
C 1.970 0.986 0.326
C 1.126 -0.030 -0.463
H 3.597 2.168 0.062
C -1.908 -0.542 1.580
H -1.835 -0.920 2.595
N 3.013 1.478 -0.370
O 1.711 1.264 1.480
H 0.625 0.864 -2.201
H -4.410 -2.511 -0.353
H 3.087 1.259 -1.348

### N#CCC[C@@](N)(O)F, C4H7FN2O

Rotational constants (GHz): 3.656, 1.380, 1.250

15
C4H7FN2O
H -0.209 -1.363 2.137
H -1.091 0.149 -1.434
N -2.518 -1.393 0.008
O 0.264 1.808 0.088
F 1.943 0.847 -1.080
H -0.659 0.318 1.869
C -1.601 -1.059 0.630
C 0.811 -0.435 0.482
H 1.062 -1.362 -0.030
N -0.161 0.441 -1.704
C -0.419 -0.619 1.370
C 0.670 0.667 -0.561
H 0.241 -0.272 -2.297
H 0.016 2.437 -0.598
H 1.650 -0.164 1.120

### CC(=O)N(C(=O)O[C@@H](Br)C#N)c1c(S(N)(=O)=O)ccc2onnc12, C11H8BrN5O6S

Rotational constants (GHz): 0.229, 0.173, 0.141

32
C11H8BrN5O6S
H -0.378 1.217 -3.679
H -1.567 3.684 0.050
O -2.114 -1.309 -0.463
N -0.490 4.020 3.018
C 0.621 -0.221 0.099
O -1.811 -2.860 1.463
O -1.354 2.184 -1.634
C -0.953 3.544 2.072
N -0.029 0.392 -1.017
C 1.804 0.339 0.577
H -1.800 0.318 -3.194
O -0.747 1.852 0.517
C -0.776 1.540 -0.809
O 3.559 0.583 1.889
O 0.592 -1.372 -2.261
C 0.853 -1.846 1.896
C 2.481 -0.170 1.670
H -0.382 -4.154 -0.228
Br -3.363 2.440 1.207
C 0.154 -1.336 0.780
H 2.541 -1.679 3.228
H -0.579 -0.470 -4.234
C -0.739 0.227 -3.419
N -0.833 -3.391 -0.712
C 2.024 -1.285 2.367
N 3.516 1.617 0.856
C -0.014 -0.322 -2.235
N 2.512 1.446 0.141
C -1.528 2.966 0.863
H -0.307 -3.041 -1.506
H 0.424 -2.698 2.404
S -1.316 -2.213 0.295

### C=CC/C(=N/O)[N+](=O)[O-], C4H6N2O3

Rotational constants (GHz): 2.619, 1.244, 1.023

15
C4H6N2O3
O 0.434 2.554 1.690
C 0.338 -0.889 -1.283
N 0.151 0.011 1.573
H 0.826 -2.905 -1.636
H -0.840 0.892 -1.562
H 0.470 3.507 1.577
C 0.090 -2.196 -1.289
H -1.594 -0.351 -0.551
C -0.156 0.859 0.403
O 1.323 -0.191 1.826
H 1.298 -0.514 -1.618
N -0.016 2.118 0.452
C -0.650 0.135 -0.803
H -0.859 -2.587 -0.946
O -0.814 -0.445 2.167

### C=CC/C(=N\O)[N+](=O)[O-], C4H6N2O3

Rotational constants (GHz): 2.261, 1.352, 0.915

15
C4H6N2O3
N 1.728 -1.081 1.002
O 1.324 -0.853 2.136
N 1.265 -0.820 -1.238
H -0.302 1.270 1.623
C 0.751 -0.800 -0.075
O 2.830 -1.497 0.711
H -1.593 2.865 0.299
O 0.326 -0.514 -2.204
C -0.651 -0.486 0.328
H 0.840 -0.567 -3.014
C -0.803 0.961 0.715
C -1.503 1.833 -0.006
H -2.002 1.534 -0.918
H -1.290 -0.713 -0.522
H -0.921 -1.130 1.163

### CC(=O)Nc1cc(N(C)C)[nH]n1, C7H12N4O

Rotational constants (GHz): 2.360, 0.474, 0.400

24
C7H12N4O
H 1.357 0.099 0.363
N -0.334 2.352 -0.492
H -2.614 -1.247 0.090
C 0.300 0.008 0.221
C 0.888 2.959 -0.459
H -0.762 -4.376 0.756
N -0.222 -2.376 0.829
H -0.979 -3.531 -0.792
N -1.845 0.604 -0.290
C 1.195 -2.687 0.823
C -1.059 -3.436 0.298
H -0.117 4.845 -0.895
C 0.881 4.414 -0.861
H 1.341 -3.655 1.295
H -2.102 -3.267 0.560
H 1.494 4.968 -0.157
H 1.613 -2.715 -0.190
O 1.912 2.380 -0.148
H 1.734 -1.940 1.399
H -1.140 2.890 -0.758
C -0.516 -1.099 0.383
H 1.338 4.502 -1.845
N -1.770 -0.711 0.058
C -0.593 1.018 -0.187